## Bond lengths and angles, computed (isolated molecules, atoms numbered as in the SMILES, hydrogens last)

### O=C(CCl)OC(=O)C[C@H]1CO1

| bond | length (Å) |
| --- | --- |
| O1=C2 | 1.192 |
| C2-C3 | 1.506 |
| C3-Cl4 | 1.760 |
| C2-O5 | 1.369 |
| O5-C6 | 1.397 |
| C6=O7 | 1.189 |
| C6-C8 | 1.507 |
| C8-C9 | 1.506 |
| C9-C10 | 1.461 |
| C10-O11 | 1.431 |
| O11-C9 | 1.430 |
| C3-H12 | 1.086 |
| C3-H13 | 1.087 |
| C8-H14 | 1.088 |
| C8-H15 | 1.088 |
| C9-H16 | 1.084 |
| C10-H17 | 1.082 |
| C10-H18 | 1.081 |

| angle | value (degrees) |
| --- | --- |
| O1-C2-C3 | 127.9 |
| O1-C2-O5 | 124.2 |
| C3-C2-O5 | 107.8 |
| C2-C3-Cl4 | 112.2 |
| C2-O5-C6 | 120.0 |
| O5-C6-O7 | 118.5 |
| O5-C6-C8 | 115.2 |
| O7-C6-C8 | 125.9 |
| C6-C8-C9 | 111.3 |
| C8-C9-C10 | 120.9 |
| C8-C9-O11 | 116.0 |
| C10-C9-O11 | 59.3 |
| C9-C10-O11 | 59.3 |
| C10-O11-C9 | 61.4 |

### O=C(CCl)OC(=O)CCCl

| bond | length (Å) |
| --- | --- |
| O1=C2 | 1.189 |
| C2-C3 | 1.512 |
| C3-Cl4 | 1.775 |
| C2-O5 | 1.383 |
| O5-C6 | 1.369 |
| C6=O7 | 1.198 |
| C6-C8 | 1.498 |
| C8-C9 | 1.513 |
| C9-Cl10 | 1.782 |
| C3-H11 | 1.085 |
| C3-H12 | 1.083 |
| C8-H13 | 1.090 |
| C8-H14 | 1.090 |
| C9-H15 | 1.085 |
| C9-H16 | 1.085 |

| angle | value (degrees) |
| --- | --- |
| O1-C2-C3 | 122.9 |
| O1-C2-O5 | 119.5 |
| C3-C2-O5 | 117.5 |
| C2-C3-Cl4 | 112.8 |
| C2-O5-C6 | 119.4 |
| O5-C6-O7 | 123.1 |
| O5-C6-C8 | 110.4 |
| O7-C6-C8 | 126.4 |
| C6-C8-C9 | 111.1 |
| C8-C9-Cl10 | 109.7 |

### O=C(CCl)OC(=O)COc1ccccc1

| bond | length (Å) |
| --- | --- |
| O1=C2 | 1.189 |
| C2-C3 | 1.505 |
| C3-Cl4 | 1.759 |
| C2-O5 | 1.377 |
| O5-C6 | 1.383 |
| C6=O7 | 1.189 |
| C6-C8 | 1.522 |
| C8-O9 | 1.405 |
| O9-C10 | 1.372 |
| C10:C11 | 1.394 |
| C11:C12 | 1.385 |
| C12:C13 | 1.394 |
| C13:C14 | 1.386 |
| C14:C15 | 1.395 |
| C15:C10 | 1.390 |
| C3-H16 | 1.087 |
| C3-H17 | 1.088 |
| C8-H18 | 1.090 |
| C8-H19 | 1.087 |
| C11-H20 | 1.081 |
| C12-H21 | 1.081 |
| C13-H22 | 1.080 |
| C14-H23 | 1.081 |
| C15-H24 | 1.080 |

| angle | value (degrees) |
| --- | --- |
| O1-C2-C3 | 128.6 |
| O1-C2-O5 | 123.4 |
| C3-C2-O5 | 107.9 |
| C2-C3-Cl4 | 112.3 |
| C2-O5-C6 | 118.0 |
| O5-C6-O7 | 120.4 |
| O5-C6-C8 | 115.4 |
| O7-C6-C8 | 124.1 |
| C6-C8-O9 | 113.5 |
| C8-O9-C10 | 117.6 |
| O9-C10-C11 | 114.9 |
| O9-C10-C15 | 124.5 |
| C11-C10-C15 | 120.6 |
| C10-C11-C12 | 119.7 |

### O=C(CCl)OC(=O)Cc1ccc([N+](=O)[O-])cc1

| bond | length (Å) |
| --- | --- |
| O1=C2 | 1.190 |
| C2-C3 | 1.511 |
| C3-Cl4 | 1.775 |
| C2-O5 | 1.385 |
| O5-C6 | 1.371 |
| C6=O7 | 1.196 |
| C6-C8 | 1.506 |
| C8-C9 | 1.509 |
| C9:C10 | 1.394 |
| C10:C11 | 1.388 |
| C11:C12 | 1.385 |
| C12-N13 | 1.469 |
| N13=O14 | 1.222 |
| N13-O15 | 1.222 |
| C12:C16 | 1.386 |
| C16:C17 | 1.387 |
| C17:C9 | 1.394 |
| C3-H18 | 1.085 |
| C3-H19 | 1.083 |
| C8-H20 | 1.089 |
| C8-H21 | 1.086 |
| C10-H22 | 1.081 |
| C11-H23 | 1.078 |
| C16-H24 | 1.078 |
| C17-H25 | 1.081 |

| angle | value (degrees) |
| --- | --- |
| O1-C2-C3 | 123.1 |
| O1-C2-O5 | 119.0 |
| C3-C2-O5 | 117.8 |
| C2-C3-Cl4 | 112.4 |
| C2-O5-C6 | 120.4 |
| O5-C6-O7 | 123.4 |
| O5-C6-C8 | 110.0 |
| O7-C6-C8 | 126.5 |
| C6-C8-C9 | 110.0 |
| C8-C9-C10 | 119.9 |
| C8-C9-C17 | 120.5 |
| C10-C9-C17 | 119.6 |
| C9-C10-C11 | 120.6 |
| C10-C11-C12 | 118.4 |

### O=C(CF)OC(=O)CC(F)(F)F

| bond | length (Å) |
| --- | --- |
| O1=C2 | 1.187 |
| C2-C3 | 1.513 |
| C3-F4 | 1.375 |
| C2-O5 | 1.388 |
| O5-C6 | 1.369 |
| C6=O7 | 1.193 |
| C6-C8 | 1.502 |
| C8-C9 | 1.507 |
| C9-F10 | 1.332 |
| C9-F11 | 1.339 |
| C9-F12 | 1.330 |
| C3-H13 | 1.088 |
| C3-H14 | 1.087 |
| C8-H15 | 1.089 |
| C8-H16 | 1.088 |

| angle | value (degrees) |
| --- | --- |
| O1-C2-C3 | 123.5 |
| O1-C2-O5 | 120.6 |
| C3-C2-O5 | 115.7 |
| C2-C3-F4 | 111.4 |
| C2-O5-C6 | 116.8 |
| O5-C6-O7 | 123.3 |
| O5-C6-C8 | 109.1 |
| O7-C6-C8 | 127.6 |
| C6-C8-C9 | 113.5 |
| C8-C9-F10 | 111.9 |
| C8-C9-F11 | 109.3 |
| C8-C9-F12 | 112.3 |
| F10-C9-F11 | 107.4 |
| F10-C9-F12 | 108.2 |

### O=C(CO)OC(=O)CB(O)O

| bond | length (Å) |
| --- | --- |
| O1=C2 | 1.190 |
| C2-C3 | 1.519 |
| C3-O4 | 1.415 |
| C2-O5 | 1.385 |
| O5-C6 | 1.379 |
| C6=O7 | 1.199 |
| C6-C8 | 1.483 |
| C8-B9 | 1.594 |
| B9-O10 | 1.353 |
| B9-O11 | 1.360 |
| C3-H12 | 1.086 |
| C3-H13 | 1.088 |
| O4-H14 | 0.960 |
| C8-H15 | 1.088 |
| C8-H16 | 1.089 |
| O10-H17 | 0.966 |
| O11-H18 | 0.960 |

| angle | value (degrees) |
| --- | --- |
| O1-C2-C3 | 123.4 |
| O1-C2-O5 | 120.1 |
| C3-C2-O5 | 116.3 |
| C2-C3-O4 | 113.8 |
| C2-O5-C6 | 117.4 |
| O5-C6-O7 | 121.6 |
| O5-C6-C8 | 111.6 |
| O7-C6-C8 | 126.8 |
| C6-C8-B9 | 113.1 |
| C8-B9-O10 | 125.3 |
| C8-B9-O11 | 115.4 |
| O10-B9-O11 | 119.3 |